## Enthalpies of isomers (calculated, gas phase, 298.15 K)

### C8H9NO (±0.2 kcal/mol)

{"isomer": "C#CCC(=O)/C(N)=C/C=C", "enthalpy_above_the_lowest_of_these_kcal_per_mol": 0.0}
{"isomer": "C#CCC(=O)/C(N)=C\\C=C", "enthalpy_above_the_lowest_of_these_kcal_per_mol": 4.9}

### C7H9BN2O2 (±0.2 kcal/mol)

{"isomer": "OB(O)[C@H]1N[C@@H]1c1ccncc1", "enthalpy_above_the_lowest_of_these_kcal_per_mol": 0.0}
{"isomer": "OB(O)[C@H]1N[C@H]1c1ccncc1", "enthalpy_above_the_lowest_of_these_kcal_per_mol": 0.3}

### C9H12BNO4 (±0.7 kcal/mol)

{"isomer": "Nc1ccc(CC(=O)OCB(O)O)cc1", "enthalpy_above_the_lowest_of_these_kcal_per_mol": 0.0}
{"isomer": "O=C(CB(O)O)NCOc1ccccc1", "enthalpy_above_the_lowest_of_these_kcal_per_mol": 0.3}
{"isomer": "CC(=O)O[C@H](Cc1ccncc1)B(O)O", "enthalpy_above_the_lowest_of_these_kcal_per_mol": 3.9}
{"isomer": "O=C(COc1ccccc1)NCB(O)O", "enthalpy_above_the_lowest_of_these_kcal_per_mol": 6.8}
{"isomer": "O=C(CB(O)O)C[C@H](O)c1ccncc1", "enthalpy_above_the_lowest_of_these_kcal_per_mol": 10.1}
{"isomer": "O=C(Cc1ccncc1)C[C@H](O)B(O)O", "enthalpy_above_the_lowest_of_these_kcal_per_mol": 14.7}

### C16H25FN2O (±0.3 kcal/mol)

{"isomer": "CC[C@]12CCCC[C@H]1[C@H]1NCC[C@@H](F)C[C@@H]1[C@H](C#N)O2", "enthalpy_above_the_lowest_of_these_kcal_per_mol": 0.0}
{"isomer": "CC[C@]12CCCC[C@H]1[C@@H]1NCC[C@H](F)C[C@H]1[C@@H](C#N)O2", "enthalpy_above_the_lowest_of_these_kcal_per_mol": 0.5}
{"isomer": "CC[C@]12CCCC[C@H]1[C@@H]1NCC[C@H](F)C[C@H]1[C@H](C#N)O2", "enthalpy_above_the_lowest_of_these_kcal_per_mol": 0.7}
{"isomer": "CC[C@]12CCCC[C@H]1[C@H]1NCC[C@H](F)C[C@H]1[C@@H](C#N)O2", "enthalpy_above_the_lowest_of_these_kcal_per_mol": 5.1}